## Conformers (computed, isolated molecules, atoms numbered as in the SMILES, hydrogens last, from a machine-learned potential, ±0.004 eV)

### CCO[C@@H]1CC[C@H](S)[C@H]1CO

{"conformer": "1", "shape": "C1-C2-O3-C4 -175°; C2-O3-C4-C5 -69°; C6-C7-S8-H23 173°; C7-C9-C10-O11 -177°; C9-C10-O11-H27 -36°; hydrogen bond O11-H···O3 2.01 Å", "energy_above_the_lowest_ev": 0.000}
{"conformer": "2", "shape": "C1-C2-O3-C4 179°; C2-O3-C4-C5 -81°; C6-C7-S8-H23 -60°; C7-C9-C10-O11 60°; C9-C10-O11-H27 -177°", "energy_above_the_lowest_ev": 0.003}
{"conformer": "3", "shape": "C1-C2-O3-C4 -179°; C2-O3-C4-C5 -169°; C6-C7-S8-H23 -59°; C7-C9-C10-O11 63°; C9-C10-O11-H27 -176°", "energy_above_the_lowest_ev": 0.014}
{"conformer": "4", "shape": "C1-C2-O3-C4 179°; C2-O3-C4-C5 -82°; C6-C7-S8-H23 74°; C7-C9-C10-O11 61°; C9-C10-O11-H27 -177°", "energy_above_the_lowest_ev": 0.028}
{"conformer": "5", "shape": "C1-C2-O3-C4 -76°; C2-O3-C4-C5 -70°; C6-C7-S8-H23 -60°; C7-C9-C10-O11 -176°; C9-C10-O11-H27 -37°; hydrogen bond O11-H···O3 2.05 Å", "energy_above_the_lowest_ev": 0.049}

### CCO[C@@H]1CC[C@@H](SC)C[C@@H]2CCCC[C@@H]21

{"conformer": "1", "shape": "C1-C2-O3-C4 177°; C2-O3-C4-C5 -83°; C6-C7-S8-C9 -165°; C10 on C11 axial; C4 on C16 equatorial", "energy_above_the_lowest_ev": 0.000}
{"conformer": "2", "shape": "C1-C2-O3-C4 85°; C2-O3-C4-C5 -150°; C6-C7-S8-C9 -163°; C10 on C11 axial; C4 on C16 equatorial", "energy_above_the_lowest_ev": 0.060}
{"conformer": "3", "shape": "C1-C2-O3-C4 -83°; C2-O3-C4-C5 -87°; C6-C7-S8-C9 -56°; C10 on C11 axial; C4 on C16 equatorial", "energy_above_the_lowest_ev": 0.070}
{"conformer": "4", "shape": "C1-C2-O3-C4 71°; C2-O3-C4-C5 -108°; C6-C7-S8-C9 -163°; C10 on C11 axial; C4 on C16 equatorial", "energy_above_the_lowest_ev": 0.073}
{"conformer": "5", "shape": "C1-C2-O3-C4 -178°; C2-O3-C4-C5 -80°; C6-C7-S8-C9 76°; C10 on C11 axial; C4 on C16 equatorial", "energy_above_the_lowest_ev": 0.078}

### CCO[C@@H]1CC[C@@H](SC)C[C@H]2CCCC[C@H]21

{"conformer": "1", "shape": "C1-C2-O3-C4 -170°; C2-O3-C4-C5 -63°; C6-C7-S8-C9 -179°; C10 on C11 axial; C4 on C16 equatorial", "energy_above_the_lowest_ev": 0.000}
{"conformer": "2", "shape": "C1-C2-O3-C4 179°; C2-O3-C4-C5 -150°; C6-C7-S8-C9 56°; C10 on C11 axial; C4 on C16 equatorial", "energy_above_the_lowest_ev": 0.058}
{"conformer": "3", "shape": "C1-C2-O3-C4 -85°; C2-O3-C4-C5 -84°; C6-C7-S8-C9 -180°; C10 on C11 axial; C4 on C16 equatorial", "energy_above_the_lowest_ev": 0.074}
{"conformer": "4", "shape": "C1-C2-O3-C4 83°; C2-O3-C4-C5 -147°; C6-C7-S8-C9 56°; C10 on C11 axial; C4 on C16 equatorial", "energy_above_the_lowest_ev": 0.098}
{"conformer": "5", "shape": "C1-C2-O3-C4 176°; C2-O3-C4-C5 -84°; C6-C7-S8-C9 -164°", "energy_above_the_lowest_ev": 0.110}

### CCO[C@@H]1CC[C@H](SC)C[C@@H]2CCCC[C@@H]21

{"conformer": "1", "shape": "C1-C2-O3-C4 -177°; C2-O3-C4-C5 -71°; C6-C7-S8-C9 165°; C10 on C11 axial; C4 on C16 equatorial", "energy_above_the_lowest_ev": 0.000}
{"conformer": "2", "shape": "C1-C2-O3-C4 178°; C2-O3-C4-C5 -83°; C6-C7-S8-C9 162°; C10 on C11 axial; C4 on C16 equatorial", "energy_above_the_lowest_ev": 0.006}
{"conformer": "3", "shape": "C1-C2-O3-C4 165°; C2-O3-C4-C5 -170°; C6-C7-S8-C9 55°; C10 on C11 axial; C4 on C16 equatorial", "energy_above_the_lowest_ev": 0.039}
{"conformer": "4", "shape": "C1-C2-O3-C4 176°; C2-O3-C4-C5 -83°; C6-C7-S8-C9 -74°; C10 on C11 axial; C4 on C16 equatorial", "energy_above_the_lowest_ev": 0.039}
{"conformer": "5", "shape": "C1-C2-O3-C4 179°; C2-O3-C4-C5 -155°; C6-C7-S8-C9 -74°; C10 on C11 axial; C4 on C16 equatorial", "energy_above_the_lowest_ev": 0.053}

### CCO[C@@H]1CC[C@H](SC)C[C@@H]2CCCC[C@H]21

{"conformer": "1", "shape": "C1-C2-O3-C4 178°; C2-O3-C4-C5 -88°; C6-C7-S8-C9 70°; C10 on C11 equatorial; C4 on C16 equatorial", "energy_above_the_lowest_ev": 0.000}
{"conformer": "2", "shape": "C1-C2-O3-C4 177°; C2-O3-C4-C5 61°; C6-C7-S8-C9 70°; C10 on C11 equatorial; C4 on C16 equatorial", "energy_above_the_lowest_ev": 0.075}
{"conformer": "3", "shape": "C1-C2-O3-C4 177°; C2-O3-C4-C5 61°; C6-C7-S8-C9 163°; C10 on C11 equatorial; C4 on C16 equatorial", "energy_above_the_lowest_ev": 0.087}
{"conformer": "4", "shape": "C1-C2-O3-C4 72°; C2-O3-C4-C5 -112°; C6-C7-S8-C9 162°; C10 on C11 equatorial; C4 on C16 equatorial", "energy_above_the_lowest_ev": 0.096}
{"conformer": "5", "shape": "C1-C2-O3-C4 178°; C2-O3-C4-C5 62°; C6-C7-S8-C9 57°; C10 on C11 equatorial; C4 on C16 equatorial", "energy_above_the_lowest_ev": 0.111}

### CCO[C@@H]1CCC[C@@H]2S[C@@H](NC)[C@@H](S[C@H]3CC[C@@H](OCC)CC3)[C@@H]21

{"conformer": "1", "shape": "C1-C2-O3-C4 73°; C2-O3-C4-C5 -114°; S9-C10-N11-C12 -61°; C10-C13-S14-C15 -125°; C13-S14-C15-C16 -61°", "energy_above_the_lowest_ev": 0.000}
{"conformer": "2", "shape": "C1-C2-O3-C4 -176°; C2-O3-C4-C5 -77°; S9-C10-N11-C12 -56°; C10-C13-S14-C15 61°; C13-S14-C15-C16 71°", "energy_above_the_lowest_ev": 0.121}
{"conformer": "3", "shape": "C1-C2-O3-C4 176°; C2-O3-C4-C5 -81°; S9-C10-N11-C12 -61°; C10-C13-S14-C15 -136°; C13-S14-C15-C16 -68°", "energy_above_the_lowest_ev": 0.238}
{"conformer": "4", "shape": "C1-C2-O3-C4 -83°; C2-O3-C4-C5 -87°; S9-C10-N11-C12 -62°; C10-C13-S14-C15 -133°; C13-S14-C15-C16 -60°", "energy_above_the_lowest_ev": 0.284}
{"conformer": "5", "shape": "C1-C2-O3-C4 -85°; C2-O3-C4-C5 -87°; S9-C10-N11-C12 -63°; C10-C13-S14-C15 -97°; C13-S14-C15-C16 164°", "energy_above_the_lowest_ev": 0.338}